Bonds broken and formed, calculated (gas phase, 298.15 K, bond dissociation enthalpies in kJ/mol, machine-learned potential, ±2 kJ/mol)

CC(=O)OC(C)C(C)=O + CCl -> CC + CC(=O)OC(Cl)C(C)=O: ΔH 16 kJ/mol
  broken: C-C in CC(=O)OC(C)C(C)=O 341, C-Cl in CCl 350
  formed: C-C in CC 377, C-Cl in CC(=O)OC(Cl)C(C)=O 298

O=C(NCBr)NCc1ccccc1 + S -> Sc1ccccc1 + CNC(=O)NCBr: ΔH 25 kJ/mol
  broken: C-C in O=C(NCBr)NCc1ccccc1 407, S-H in S 380
  formed: C-S in Sc1ccccc1 366, C-H in CNC(=O)NCBr 396